Vibrations, calculated (isolated molecules, harmonic):

NN[C@@H]1CCC[C@@H]2CN[C@@H](B(O)O)[C@H]3CCNC[C@@H]3[C@@H]21, C13H27BN4O2

Harmonic vibrations (cm^-1): 31, 57, 68, 80, 116, 123, 130, 151, 174, 201, 220, 238, 240, 273, 280, 306, 321, 333, 338, 361, 378, 391, 421, 445, 458, 484, 502, 528, 535, 572, 591, 609, 646, 682, 723, 729, 762, 784, 813, 817, 832, 849, 868, 898, 914, 918, 924, 949, 958, 975, 990, 1001, 1017, 1018, 1040, 1046, 1065, 1071, 1094, 1096, 1115, 1122, 1132, 1134, 1150, 1161, 1167, 1193, 1198, 1204, 1217, 1244, 1257, 1276, 1283, 1295, 1298, 1322, 1324, 1332, 1336, 1352, 1355, 1362, 1369, 1370, 1377, 1381, 1386, 1394, 1396, 1398, 1406, 1411, 1414, 1424, 1429, 1480, 1486, 1486, 1490, 1496, 1497, 1499, 1500, 1502, 1508, 1667, 2945, 2960, 2965, 2971, 2981, 3009, 3012, 3016, 3018, 3018, 3027, 3040, 3042, 3058, 3060, 3073, 3084, 3087, 3094, 3104, 3441, 3499, 3551, 3552, 3577, 3862, 3872
Zero-point energy: 1112.2 kJ/mol
Entropy at 298.15 K (vibrations below 60 cm^-1 counted as 60): 580.8 J/(mol K)
Rotational constants (GHz): 0.453, 0.266, 0.227

NN[C@@H]1CCC[C@@H]2CN[C@H](B(O)O)[C@@H]3CCNC[C@@H]3[C@H]21, C13H27BN4O2

Harmonic vibrations (cm^-1): 40, 44, 52, 96, 112, 125, 130, 146, 182, 189, 212, 230, 259, 276, 286, 296, 307, 342, 356, 402, 413, 438, 461, 474, 474, 511, 523, 531, 538, 562, 588, 628, 664, 696, 718, 758, 775, 810, 821, 830, 848, 865, 880, 899, 920, 933, 952, 959, 971, 982, 992, 1006, 1014, 1030, 1034, 1054, 1060, 1070, 1081, 1101, 1106, 1125, 1145, 1147, 1158, 1169, 1177, 1198, 1207, 1214, 1225, 1231, 1257, 1260, 1280, 1290, 1296, 1302, 1310, 1327, 1328, 1335, 1352, 1355, 1359, 1365, 1375, 1375, 1381, 1385, 1398, 1401, 1403, 1407, 1412, 1423, 1427, 1484, 1487, 1490, 1497, 1499, 1508, 1512, 1516, 1520, 1527, 1668, 2886, 2928, 2940, 2975, 2990, 3009, 3016, 3019, 3022, 3032, 3037, 3041, 3045, 3058, 3074, 3079, 3080, 3092, 3096, 3101, 3443, 3461, 3467, 3558, 3579, 3852, 3881
Zero-point energy: 1114.4 kJ/mol
Entropy at 298.15 K (vibrations below 60 cm^-1 counted as 60): 576.4 J/(mol K)
Rotational constants (GHz): 0.515, 0.260, 0.206

COC(=O)N1CC[C@@H](O)CC1=O, C7H11NO4

Harmonic vibrations (cm^-1): 50, 61, 78, 116, 156, 168, 213, 270, 293, 324, 337, 378, 413, 452, 495, 566, 611, 624, 735, 788, 809, 868, 908, 939, 976, 1013, 1026, 1091, 1101, 1131, 1168, 1187, 1201, 1216, 1231, 1262, 1284, 1328, 1343, 1357, 1391, 1398, 1433, 1443, 1466, 1482, 1487, 1497, 1509, 1527, 1780, 1782, 3027, 3047, 3059, 3068, 3079, 3111, 3114, 3144, 3150, 3184, 3842
Zero-point energy: 494.0 kJ/mol
Entropy at 298.15 K (vibrations below 60 cm^-1 counted as 60): 449.4 J/(mol K)
Rotational constants (GHz): 1.948, 0.631, 0.528

CCOc1nnc(O)s1, C4H6N2O2S

Harmonic vibrations (cm^-1): 61, 94, 143, 182, 254, 334, 342, 380, 433, 442, 559, 596, 609, 700, 760, 798, 818, 910, 1064, 1094, 1149, 1186, 1202, 1294, 1305, 1400, 1413, 1436, 1495, 1508, 1524, 1551, 1610, 3055, 3068, 3113, 3137, 3145, 3779
Zero-point energy: 286.8 kJ/mol
Entropy at 298.15 K (vibrations below 60 cm^-1 counted as 60): 389.4 J/(mol K)
Rotational constants (GHz): 4.694, 0.751, 0.653